Bond dissociation enthalpies (computed, isolated molecules, 298.15 K, some bonds left out, machine-learned potential, ±0.5 kcal/mol)

COC(=O)C(C)CN

bond  radicals formed           bond dissociation enthalpy (kcal/mol)
C-H   [CH2]C(CN)C(=O)OC + [H]   102.0
N-H   COC(=O)C(C)C[NH] + [H]    100.7
C-O   C[O] + CC([C]=O)CN        100.6
C-H   [CH2]OC(=O)C(C)CN + [H]   99.4
C-C   CO[C]=O + C[CH]CN         93.8
C-H   COC(=O)[C](C)CN + [H]     92.6
C-H   COC(=O)C(C)[CH]N + [H]    92.3
C-O   [CH3] + CC(CN)C([O])=O    88.1
C-N   [CH2]C(C)C(=O)OC + [NH2]  87.4
C-C   COC(=O)[CH]CN + [CH3]     84.3
C-C   C[CH]C(=O)OC + [CH2]N     76.1

CP(C)C=COCc1ccc(C#N)cc1

bond  radicals formed                    bond dissociation enthalpy (kcal/mol)
C-C   CP(C)C=COCc1cc[c]cc1 + [C]#N       133.9
C-H   CP(C)C=COCc1c[c]c(C#N)cc1 + [H]    114.4
C-H   CP(C)C=COCc1[c]cc(C#N)cc1 + [H]    113.2
C-H   CP(C)C=[C]OCc1ccc(C#N)cc1 + [H]    108.1
C-C   [CH2]OC=CP(C)C + N#Cc1cc[c]cc1     101.6
C-O   [CH]=CP(C)C + N#Cc1ccc(C[O])cc1    101.2
C-H   CP(C)[C]=COCc1ccc(C#N)cc1 + [H]    101.1
C-H   [CH2]P(C)C=COCc1ccc(C#N)cc1 + [H]  97.6
C-P   C[P]C + [CH]=COCc1ccc(C#N)cc1      87.6
C-H   CP(C)C=CO[CH]c1ccc(C#N)cc1 + [H]   85.2
C-P   [CH3] + C[P]C=COCc1ccc(C#N)cc1     70.9
C-O   CP(C)C=C[O] + [CH2]c1ccc(C#N)cc1   47.2

NC(=S)NCl

bond  radicals formed     bond dissociation enthalpy (kcal/mol)
N-H   [NH]C(=S)NCl + [H]  100.2
C-N   N[C]=S + [NH]Cl     78.9
Cl-N  [NH]C(N)=S + [Cl]   51.4

NC(=O)c1ccco1

bond  radicals formed         bond dissociation enthalpy (kcal/mol)
C-H   NC(=O)c1[c]cco1 + [H]   121.4
C-H   NC(=O)c1c[c]co1 + [H]   120.2
C-H   NC(=O)c1cc[c]o1 + [H]   119.8
N-H   [NH]C(=O)c1ccco1 + [H]  113.2
C-C   N[C]=O + [c]1ccco1      110.0
C-N   [NH2] + O=[C]c1ccco1    100.5

O=C(NC1CC2CCCC2N1)N1CCCc2ccccc21

bond  radicals formed                            bond dissociation enthalpy (kcal/mol)
C-H   O=C(NC1CC2CCCC2N1)N1CCCc2c[c]ccc21 + [H]   113.1
C-H   O=C(NC1CC2CCCC2N1)N1CCCc2cc[c]cc21 + [H]   112.8
C-H   O=C(NC1CC2CCCC2N1)N1CCCc2ccc[c]c21 + [H]   111.0
C-H   O=C(NC1CC2CCCC2N1)N1CCCc2[c]cccc21 + [H]   110.4
N-H   O=C([N]C1CC2CCCC2N1)N1CCCc2ccccc21 + [H]   102.1
C-H   O=C(NC1CC2CCCC2N1)N1C[CH]Cc2ccccc21 + [H]  98.8
C-H   O=C(NC1[CH]C2CCCC2N1)N1CCCc2ccccc21 + [H]  98.6
C-H   O=C(NC1CC2CC[CH]C2N1)N1CCCc2ccccc21 + [H]  98.3
C-H   O=C(NC1CC2[CH]CCC2N1)N1CCCc2ccccc21 + [H]  97.8
C-H   O=C(NC1CC2C[CH]CC2N1)N1CCCc2ccccc21 + [H]  97.4
C-H   O=C(NC1C[C]2CCCC2N1)N1CCCc2ccccc21 + [H]   97.1
N-H   O=C(NC1CC2CCCC2[N]1)N1CCCc2ccccc21 + [H]   94.8
C-N   O=[C]N1CCCc2ccccc21 + [NH]C1CC2CCCC2N1     92.1
C-H   O=C(NC1CC2CCC[C]2N1)N1CCCc2ccccc21 + [H]   91.7
C-H   O=C(NC1CC2CCCC2N1)N1[CH]CCc2ccccc21 + [H]  91.1
C-H   O=C(N[C]1CC2CCCC2N1)N1CCCc2ccccc21 + [H]   90.7
C-N   [NH]C(=O)N1CCCc2ccccc21 + [CH]1CC2CCCC2N1  87.8
C-H   O=C(NC1CC2CCCC2N1)N1CC[CH]c2ccccc21 + [H]  84.9
C-N   O=[C]NC1CC2CCCC2N1 + c1ccc2c(c1)CCC[N]2    76.9

CC(C)(C)CNC(=O)CS

bond  radicals formed              bond dissociation enthalpy (kcal/mol)
N-H   CC(C)(C)C[N]C(=O)CS + [H]    108.4
C-H   [CH2]C(C)(C)CNC(=O)CS + [H]  102.3
C-N   [CH2]C(C)(C)C + [NH]C(=O)CS  99.4
C-N   CC(C)(C)C[NH] + O=[C]CS      98.3
C-H   CC(C)(C)[CH]NC(=O)CS + [H]   94.5
C-C   [CH3] + C[C](C)CNC(=O)CS     89.4
S-H   CC(C)(C)CNC(=O)C[S] + [H]    86.9
C-H   CC(C)(C)CNC(=O)[CH]S + [H]   86.1
C-C   CC(C)(C)CN[C]=O + [CH2]S     82.1
C-C   C[C](C)C + [CH2]NC(=O)CS     81.6
C-S   [CH2]C(=O)NCC(C)(C)C + [SH]  72.0